# Calculated electron affinities of radicals (isolated molecules, 298.15 K, machine-learned potential, ±0.5 kcal/mol)

{"radical": "[O]CCCc1ccc([N+](=O)[O-])cc1", "anion": "O=[N+]([O-])c1ccc(CCC[O-])cc1", "electron_affinity_kcal_per_mol": 57.2}
{"radical": "[O]B(O)CCCOC(F)(F)F", "anion": "[O-]B(O)CCCOC(F)(F)F", "electron_affinity_kcal_per_mol": 79.0}